# Computed geometry of N#C[C@@](O)(CC(=O)O)Cc1ccccc1, C11H11NO3 (isolated molecules, Å, at the energy minimum)

26
N#C[C@@](O)(CC(=O)O)Cc1ccccc1 C11H11NO3
N 0.951 1.407 2.529
C 0.254 1.430 1.605
C -0.636 1.448 0.416
O -1.529 2.532 0.498
C 0.227 1.526 -0.846
C 1.010 2.807 -0.932
O 0.778 3.811 -0.303
O 2.005 2.725 -1.824
C -1.513 0.187 0.413
C -0.760 -1.108 0.288
C -0.178 -1.707 1.405
C 0.541 -2.890 1.279
C 0.684 -3.493 0.034
C 0.101 -2.908 -1.085
C -0.617 -1.725 -0.956
H -0.994 3.337 0.446
H 0.910 0.681 -0.909
H -0.433 1.484 -1.715
H 2.440 3.588 -1.838
H -2.100 0.211 1.331
H -2.206 0.310 -0.420
H -0.285 -1.245 2.377
H 0.986 -3.342 2.154
H 1.240 -4.414 -0.063
H 0.200 -3.375 -2.055
H -1.078 -1.279 -1.828

Rotational constants (GHz): 1.032, 0.383, 0.348